Proton affinities, calculated (gas phase, 298.15 K, ±0.02 eV):

CC(=O)CC=CC=C=O

ion formed: atom, proton affinity (eV)
- CC(=[OH+])CC=CC=C=O: O, 8.690

CC(=O)OC=CC=C=O

- CC(=[OH+])OC=CC=C=O: O, 8.484
- CC(=O)[OH+]C=CC=C=O: O, 7.646
- CC(=O)OC=CC=C=[OH+]: O, 7.090

CC=CC=C=O

- CC=CC=C=[OH+]: O, 7.148